**Bond lengths and angles, computed (isolated molecules, atoms numbered as in the SMILES, hydrogens last)**

**O=C[C@H]1C=C1Cl**

bond,length (Å)
O1=C2,1.207
C2-C3,1.484
C3-C4,1.538
C4=C5,1.286
C5-Cl6,1.679
C5-C3,1.494
C2-H7,1.108
C3-H8,1.086
C4-H9,1.072

angle,value (degrees)
O1-C2-C3,124.1
C2-C3-C4,118.0
C2-C3-C5,118.8
C4-C3-C5,50.2
C3-C4-C5,63.2
C4-C5-Cl6,150.2
C4-C5-C3,66.7
Cl6-C5-C3,143.0

**O=C[C@H]1C=C1[N+](=O)[O-]**

bond,length (Å)
O1=C2,1.204
C2-C3,1.489
C3-C4,1.547
C4=C5,1.284
C5-N6,1.434
N6=O7,1.221
N6-O8,1.221
C5-C3,1.483
C2-H9,1.107
C3-H10,1.085
C4-H11,1.072

angle,value (degrees)
O1-C2-C3,123.6
C2-C3-C4,117.7
C2-C3-C5,119.0
C4-C3-C5,50.1
C3-C4-C5,62.4
C4-C5-N6,147.2
C4-C5-C3,67.6
N6-C5-C3,145.1
C5-N6-O7,116.6
C5-N6-O8,116.7
O7-N6-O8,126.7